Reaction thermochemistry, computed (isolated molecules, 298.15 K, from a machine-learned potential, ±0.6 kcal/mol)

reaction	type	heat of reaction (kcal/mol)	ΔG (kcal/mol)	log10 K
CC(=O)C1CC(=O)N1 + O (water) -> CC(O)(O)C1CC(=O)N1	hydration of the carbonyl group	-9.3	3.3	-2.4
CC(=O)C1CC(=O)N1 + ClCl (chlorine) -> CC(=O)C1(Cl)CC(=O)N1 + Cl (hydrogen chloride)	chlorination of a saturated carbon	-30.3	-29.7	21.8